Computed reaction thermochemistry (gas phase, 298.15 K, ±3 kJ/mol)

{"reaction": "[N-]=[N+]=NC(=O)CC=CCC(F)(F)F + O -> [N-]=[N+]=NC(=O)CCC(O)CC(F)(F)F", "delta_h_kj_per_mol": -50}
{"reaction": "[N-]=[N+]=NC(=O)CC=CCC(F)(F)F + ClCl -> [N-]=[N+]=NC(=O)CC=CC(Cl)C(F)(F)F + Cl", "delta_h_kj_per_mol": -102}
{"reaction": "[N-]=[N+]=NC(=O)CC=CCC(F)(F)F -> O=C=NCC=CCC(F)(F)F + N#N", "delta_h_kj_per_mol": -223}
{"reaction": "[N-]=[N+]=NC(=O)CC=CCC(F)(F)F + C -> C=CCC(=O)N=[N+]=[N-] + CCC(F)(F)F", "delta_h_kj_per_mol": 16}
{"reaction": "[N-]=[N+]=NC(=O)CC=CCCN + ClCl -> [N-]=[N+]=NC(=O)CC=CC(Cl)CN + Cl", "delta_h_kj_per_mol": -127}
{"reaction": "[N-]=[N+]=NC(=O)CC=CCCN + Cl -> [N-]=[N+]=NC(=O)CC(Cl)CCCN", "delta_h_kj_per_mol": -61}
{"reaction": "[N-]=[N+]=NC(=O)CC=CCCN + [H][H] -> NCCC=CCC(N)=O + N#N", "delta_h_kj_per_mol": -357}
{"reaction": "[N-]=[N+]=NC(=O)CC=CCCN + [H][H] -> [N-]=[N+]=NC(=O)CCCCCN", "delta_h_kj_per_mol": -115}
{"reaction": "[N-]=[N+]=NCC=CCC(F)(F)F + O -> [N-]=[N+]=NCCC(O)CC(F)(F)F", "delta_h_kj_per_mol": -46}
{"reaction": "[N-]=[N+]=NCC=CCC(F)(F)F + ClCl -> [N-]=[N+]=NCC=CC(Cl)C(F)(F)F + Cl", "delta_h_kj_per_mol": -99}
{"reaction": "[N-]=[N+]=NCC=CCC(F)(F)F + [H][H] -> NCC=CCC(F)(F)F + N#N", "delta_h_kj_per_mol": -320}
{"reaction": "[N-]=[N+]=NCC=CCC(F)(F)F + Br -> [N-]=[N+]=NCCC(Br)CC(F)(F)F", "delta_h_kj_per_mol": -67}
{"reaction": "BrCC=NCBr + N -> NCN=CCBr + Br", "delta_h_kj_per_mol": 2}
{"reaction": "BrCC=NCBr + C -> CBr + CC=NCBr", "delta_h_kj_per_mol": 7}
{"reaction": "BrCC=NCBr + N -> NCC=NCBr + Br", "delta_h_kj_per_mol": 13}
{"reaction": "BrCC=NCBr + C -> C=NCBr + CCBr", "delta_h_kj_per_mol": 27}
{"reaction": "BrCC=NCC1CC1 + Cl -> ClCC=NCC1CC1 + Br", "delta_h_kj_per_mol": 11}
{"reaction": "BrCC=NCC1CC1 + C -> CC1CC1 + CN=CCBr", "delta_h_kj_per_mol": 19}
{"reaction": "BrCC=NCC1CC1 + ClCl -> ClC1CC1CN=CCBr + Cl", "delta_h_kj_per_mol": -118}
{"reaction": "BrCC=NCC1CC1 + [H][H] -> BrCCNCC1CC1", "delta_h_kj_per_mol": -90}
{"reaction": "BrCN=CCCc1ccccc1 + [H][H] -> BrCNCCCc1ccccc1", "delta_h_kj_per_mol": -111}
{"reaction": "BrCN=CCCc1ccccc1 + ClCl -> ClC(Br)N=CCCc1ccccc1 + Cl", "delta_h_kj_per_mol": -118}
{"reaction": "BrCN=CCCc1ccccc1 + ClCl -> ClC(C=NCBr)Cc1ccccc1 + Cl", "delta_h_kj_per_mol": -123}
{"reaction": "BrCN=CCCc1ccccc1 + N -> NCN=CCCc1ccccc1 + Br", "delta_h_kj_per_mol": 6}